## Calculated bond dissociation enthalpy by substituent (isolated molecules, 298.15 K, ±0.5 kcal/mol)

{"substituent": "ethynyl", "molecule": "C#CCC(O)c1ccco1", "product": "C#C[CH2] + O[CH]c1ccco1", "bond_dissociation_enthalpy_kcal_per_mol": 62.1}
{"substituent": "4-pyridyl", "molecule": "OC(Cc1ccncc1)c1ccco1", "product": "O[CH]c1ccco1 + [CH2]c1ccncc1", "bond_dissociation_enthalpy_kcal_per_mol": 62.7}
{"substituent": "methylthio", "molecule": "CSCC(O)c1ccco1", "product": "[CH2]SC + O[CH]c1ccco1", "bond_dissociation_enthalpy_kcal_per_mol": 67.3}
{"substituent": "methoxy", "molecule": "COCC(O)c1ccco1", "product": "[CH2]OC + O[CH]c1ccco1", "bond_dissociation_enthalpy_kcal_per_mol": 70.4}
{"substituent": "carboxy", "molecule": "O=C(O)CC(O)c1ccco1", "product": "[CH2]C(=O)O + O[CH]c1ccco1", "bond_dissociation_enthalpy_kcal_per_mol": 70.6}
{"substituent": "H", "molecule": "CC(O)c1ccco1", "product": "[CH3] + O[CH]c1ccco1", "bond_dissociation_enthalpy_kcal_per_mol": 73.3}